## Conformers of O=[N+]([O-])c1cc(S(=O)(=O)N[C@H]2CC[C@H]3CCC[C@@H]32)n[nH]1, computed (isolated molecules, atoms numbered as in the SMILES, hydrogens last, machine-learned potential, ±0.4 kJ/mol)

conformer: shape, ΔE (kJ/mol)
1: O1-N2-C4-C5 179°; C5-C6-S7-O8 -15°; C6-S7-N10-C11 74°; S7-N10-C11-C12 153°, 0.00
2: O1-N2-C4-C5 -1°; C5-C6-S7-O8 -126°; C6-S7-N10-C11 -66°; S7-N10-C11-C12 85°, 2.05
3: O1-N2-C4-C5 179°; C5-C6-S7-O8 -22°; C6-S7-N10-C11 63°; S7-N10-C11-C12 87°, 3.01
4: O1-N2-C4-C5 -179°; C5-C6-S7-O8 18°; C6-S7-N10-C11 -50°; S7-N10-C11-C12 -173°, 3.88
5: O1-N2-C4-C5 -1°; C5-C6-S7-O8 -143°; C6-S7-N10-C11 66°; S7-N10-C11-C12 76°, 6.14